**Bond lengths and angles, calculated (gas phase, atoms numbered as in the SMILES, hydrogens last)**

**C/C=C/[C@@H](O)c1ccc(C)cc1**

| bond | length (Å) |
| --- | --- |
| C1-C2 | 1.495 |
| C2=C3 | 1.333 |
| C3-C4 | 1.500 |
| C4-O5 | 1.425 |
| C4-C6 | 1.509 |
| C6:C7 | 1.393 |
| C7:C8 | 1.389 |
| C8:C9 | 1.395 |
| C9-C10 | 1.503 |
| C9:C11 | 1.393 |
| C11:C12 | 1.391 |
| C12:C6 | 1.391 |

| angle | value (degrees) |
| --- | --- |
| C1-C2-C3 | 124.8 |
| C2-C3-C4 | 123.5 |
| C3-C4-O5 | 110.5 |
| C3-C4-C6 | 111.3 |
| O5-C4-C6 | 108.1 |
| C4-C6-C7 | 119.5 |
| C4-C6-C12 | 121.6 |
| C7-C6-C12 | 118.8 |
| C6-C7-C8 | 120.7 |
| C7-C8-C9 | 120.9 |
| C8-C9-C10 | 120.9 |
| C8-C9-C11 | 118.1 |
| C10-C9-C11 | 121.0 |
| C9-C11-C12 | 121.3 |

**O/N=C/[C@@H]1CC[C@@]2(O)CC[C@@H]2C1**

| bond | length (Å) |
| --- | --- |
| O1-N2 | 1.407 |
| N2=C3 | 1.272 |
| C3-C4 | 1.492 |
| C4-C5 | 1.547 |
| C5-C6 | 1.540 |
| C6-C7 | 1.509 |
| C7-O8 | 1.433 |
| C7-C9 | 1.544 |
| C9-C10 | 1.561 |
| C10-C11 | 1.545 |
| C11-C12 | 1.508 |
| C12-C4 | 1.547 |
| C11-C7 | 1.525 |

| angle | value (degrees) |
| --- | --- |
| O1-N2-C3 | 110.6 |
| N2-C3-C4 | 120.1 |
| C3-C4-C5 | 108.9 |
| C3-C4-C12 | 110.4 |
| C5-C4-C12 | 113.7 |
| C4-C5-C6 | 114.8 |
| C5-C6-C7 | 106.5 |
| C6-C7-O8 | 109.6 |
| C6-C7-C9 | 129.3 |
| C6-C7-C11 | 111.4 |
| O8-C7-C9 | 108.4 |
| O8-C7-C11 | 107.2 |
| C9-C7-C11 | 87.4 |
| C7-C9-C10 | 86.9 |

**O/N=C/[C@@H]1CC[C@@]2(O)CC[C@H]2C1**

| bond | length (Å) |
| --- | --- |
| O1-N2 | 1.406 |
| N2=C3 | 1.272 |
| C3-C4 | 1.495 |
| C4-C5 | 1.524 |
| C5-C6 | 1.523 |
| C6-C7 | 1.522 |
| C7-O8 | 1.412 |
| C7-C9 | 1.543 |
| C9-C10 | 1.547 |
| C10-C11 | 1.548 |
| C11-C12 | 1.517 |
| C12-C4 | 1.534 |
| C11-C7 | 1.547 |

| angle | value (degrees) |
| --- | --- |
| O1-N2-C3 | 110.5 |
| N2-C3-C4 | 121.1 |
| C3-C4-C5 | 114.0 |
| C3-C4-C12 | 109.1 |
| C5-C4-C12 | 110.1 |
| C4-C5-C6 | 109.7 |
| C5-C6-C7 | 112.6 |
| C6-C7-O8 | 106.6 |
| C6-C7-C9 | 112.3 |
| C6-C7-C11 | 112.2 |
| O8-C7-C9 | 119.2 |
| O8-C7-C11 | 117.7 |
| C9-C7-C11 | 88.2 |
| C7-C9-C10 | 87.6 |

**O/N=C/[C@@H]1CC[C@]2(O)CC[C@@H]2C1**

| bond | length (Å) |
| --- | --- |
| O1-N2 | 1.407 |
| N2=C3 | 1.272 |
| C3-C4 | 1.500 |
| C4-C5 | 1.529 |
| C5-C6 | 1.525 |
| C6-C7 | 1.521 |
| C7-O8 | 1.413 |
| C7-C9 | 1.542 |
| C9-C10 | 1.548 |
| C10-C11 | 1.549 |
| C11-C12 | 1.517 |
| C12-C4 | 1.536 |
| C11-C7 | 1.545 |

| angle | value (degrees) |
| --- | --- |
| O1-N2-C3 | 110.4 |
| N2-C3-C4 | 121.9 |
| C3-C4-C5 | 114.2 |
| C3-C4-C12 | 111.4 |
| C5-C4-C12 | 110.5 |
| C4-C5-C6 | 111.8 |
| C5-C6-C7 | 112.6 |
| C6-C7-O8 | 106.9 |
| C6-C7-C9 | 112.1 |
| C6-C7-C11 | 112.1 |
| O8-C7-C9 | 119.3 |
| O8-C7-C11 | 117.6 |
| C9-C7-C11 | 88.1 |
| C7-C9-C10 | 87.5 |

**O/N=C\[C@@H]1CC[C@@]2(O)CC[C@@H]2C1**

| bond | length (Å) |
| --- | --- |
| O1-N2 | 1.409 |
| N2=C3 | 1.276 |
| C3-C4 | 1.496 |
| C4-C5 | 1.551 |
| C5-C6 | 1.540 |
| C6-C7 | 1.510 |
| C7-O8 | 1.433 |
| C7-C9 | 1.545 |
| C9-C10 | 1.561 |
| C10-C11 | 1.545 |
| C11-C12 | 1.508 |
| C12-C4 | 1.543 |
| C11-C7 | 1.525 |

| angle | value (degrees) |
| --- | --- |
| O1-N2-C3 | 111.3 |
| N2-C3-C4 | 127.6 |
| C3-C4-C5 | 108.5 |
| C3-C4-C12 | 110.7 |
| C5-C4-C12 | 113.9 |
| C4-C5-C6 | 114.5 |
| C5-C6-C7 | 106.5 |
| C6-C7-O8 | 109.6 |
| C6-C7-C9 | 129.4 |
| C6-C7-C11 | 111.4 |
| O8-C7-C9 | 108.3 |
| O8-C7-C11 | 107.2 |
| C9-C7-C11 | 87.5 |
| C7-C9-C10 | 86.9 |

**CC(=O)C[C@@H](CN)CCO**

| bond | length (Å) |
| --- | --- |
| C1-C2 | 1.505 |
| C2=O3 | 1.215 |
| C2-C4 | 1.509 |
| C4-C5 | 1.539 |
| C5-C6 | 1.534 |
| C6-N7 | 1.467 |
| C5-C8 | 1.537 |
| C8-C9 | 1.523 |
| C9-O10 | 1.408 |

| angle | value (degrees) |
| --- | --- |
| C1-C2-O3 | 121.7 |
| C1-C2-C4 | 117.3 |
| O3-C2-C4 | 121.0 |
| C2-C4-C5 | 111.4 |
| C4-C5-C6 | 111.9 |
| C4-C5-C8 | 110.9 |
| C6-C5-C8 | 114.9 |
| C5-C6-N7 | 112.7 |
| C5-C8-C9 | 117.9 |
| C8-C9-O10 | 114.0 |